## Isomers (calculated, gas phase, 298.15 K, ±0.3 kcal/mol)

### C17H35NO3SSi2

isomer: enthalpy above the lowest of these (kcal/mol)
CC(=O)N[C@@H](OC[Si](C)(C)C1CCC1)[C@@]1([Si](C)(C)C)CCSCO1: 0.0
CC(=O)N[C@@H](OC[Si](C)(C)C1CCC1)[C@]1([Si](C)(C)C)CCSCO1: 0.3

### C7H10O2

O=C(/C=C\CO)C1CC1: 0.0
O=C(/C=C/CO)C1CC1: 0.0